Bond strengths (computed, gas phase, 298.15 K, some bonds left out, ±2 kJ/mol):

C=CN1CCOC(C(=O)O)C1

{"bond": "C-N", "radicals_formed": "vinyl radical ([CH]=C) + O=C(O)C1C[N]CCO1", "bond_dissociation_enthalpy_kj_per_mol": 407}
{"bond": "C-C", "radicals_formed": "C=CN1C[CH]OCC1 + O=[C]O", "bond_dissociation_enthalpy_kj_per_mol": 372}
{"bond": "C-O", "radicals_formed": "C=CN1CCOC([C]=O)C1 + hydroxyl radical ([OH])", "bond_dissociation_enthalpy_kj_per_mol": 458}
{"bond": "C-H", "radicals_formed": "[CH]=CN1CCOC(C(=O)O)C1 + hydrogen atom ([H])", "bond_dissociation_enthalpy_kj_per_mol": 472}
{"bond": "C-H", "radicals_formed": "C=[C]N1CCOC(C(=O)O)C1 + hydrogen atom ([H])", "bond_dissociation_enthalpy_kj_per_mol": 453}
{"bond": "C-H", "radicals_formed": "C=CN1[CH]COC(C(=O)O)C1 + hydrogen atom ([H])", "bond_dissociation_enthalpy_kj_per_mol": 389}
{"bond": "C-H", "radicals_formed": "C=CN1C[CH]OC(C(=O)O)C1 + hydrogen atom ([H])", "bond_dissociation_enthalpy_kj_per_mol": 412}
{"bond": "C-H", "radicals_formed": "C=CN1CCO[C](C(=O)O)C1 + hydrogen atom ([H])", "bond_dissociation_enthalpy_kj_per_mol": 370}
{"bond": "C-H", "radicals_formed": "C=CN1[CH]C(C(=O)O)OCC1 + hydrogen atom ([H])", "bond_dissociation_enthalpy_kj_per_mol": 386}

CC1CC(C(C)C)CO1

{"bond": "C-C", "radicals_formed": "methyl radical ([CH3]) + CC(C)C1C[CH]OC1", "bond_dissociation_enthalpy_kj_per_mol": 360}
{"bond": "C-C", "radicals_formed": "CC1C[CH]CO1 + isopropyl radical (C[CH]C)", "bond_dissociation_enthalpy_kj_per_mol": 359}
{"bond": "C-C", "radicals_formed": "C[CH]C1COC(C)C1 + methyl radical ([CH3])", "bond_dissociation_enthalpy_kj_per_mol": 370}
{"bond": "C-H", "radicals_formed": "[CH2]C1CC(C(C)C)CO1 + hydrogen atom ([H])", "bond_dissociation_enthalpy_kj_per_mol": 429}
{"bond": "C-H", "radicals_formed": "C[C]1CC(C(C)C)CO1 + hydrogen atom ([H])", "bond_dissociation_enthalpy_kj_per_mol": 387}
{"bond": "C-H", "radicals_formed": "CC1[CH]C(C(C)C)CO1 + hydrogen atom ([H])", "bond_dissociation_enthalpy_kj_per_mol": 412}
{"bond": "C-H", "radicals_formed": "CC1C[C](C(C)C)CO1 + hydrogen atom ([H])", "bond_dissociation_enthalpy_kj_per_mol": 405}
{"bond": "C-H", "radicals_formed": "C[C](C)C1COC(C)C1 + hydrogen atom ([H])", "bond_dissociation_enthalpy_kj_per_mol": 407}
{"bond": "C-H", "radicals_formed": "[CH2]C(C)C1COC(C)C1 + hydrogen atom ([H])", "bond_dissociation_enthalpy_kj_per_mol": 426}
{"bond": "C-H", "radicals_formed": "CC1CC(C(C)C)[CH]O1 + hydrogen atom ([H])", "bond_dissociation_enthalpy_kj_per_mol": 392}

Cc1cccc(C(C)C2CCCOCC2)c1S(N)(=O)=O

{"bond": "C-C", "radicals_formed": "methyl radical ([CH3]) + CC(c1ccc[c]c1S(N)(=O)=O)C1CCCOCC1", "bond_dissociation_enthalpy_kj_per_mol": 414}
{"bond": "C-C", "radicals_formed": "Cc1ccc[c]c1S(N)(=O)=O + C[CH]C1CCCOCC1", "bond_dissociation_enthalpy_kj_per_mol": 404}
{"bond": "C-C", "radicals_formed": "Cc1cccc([CH]C2CCCOCC2)c1S(N)(=O)=O + methyl radical ([CH3])", "bond_dissociation_enthalpy_kj_per_mol": 324}
{"bond": "C-C", "radicals_formed": "C[CH]c1cccc(C)c1S(N)(=O)=O + [CH]1CCCOCC1", "bond_dissociation_enthalpy_kj_per_mol": 309}
{"bond": "C-S", "radicals_formed": "Cc1[c]c(C(C)C2CCCOCC2)ccc1 + N[S](=O)=O", "bond_dissociation_enthalpy_kj_per_mol": 328}
{"bond": "N-S", "radicals_formed": "Cc1cccc(C(C)C2CCCOCC2)c1[S](=O)=O + amino radical ([NH2])", "bond_dissociation_enthalpy_kj_per_mol": 306}
{"bond": "C-H", "radicals_formed": "[CH2]c1cccc(C(C)C2CCCOCC2)c1S(N)(=O)=O + hydrogen atom ([H])", "bond_dissociation_enthalpy_kj_per_mol": 384}
{"bond": "C-H", "radicals_formed": "Cc1[c]ccc(C(C)C2CCCOCC2)c1S(N)(=O)=O + hydrogen atom ([H])", "bond_dissociation_enthalpy_kj_per_mol": 472}
{"bond": "C-H", "radicals_formed": "Cc1c[c]cc(C(C)C2CCCOCC2)c1S(N)(=O)=O + hydrogen atom ([H])", "bond_dissociation_enthalpy_kj_per_mol": 471}
{"bond": "C-H", "radicals_formed": "Cc1cc[c]c(C(C)C2CCCOCC2)c1S(N)(=O)=O + hydrogen atom ([H])", "bond_dissociation_enthalpy_kj_per_mol": 464}
{"bond": "C-H", "radicals_formed": "C[C](c1cccc(C)c1S(N)(=O)=O)C1CCCOCC1 + hydrogen atom ([H])", "bond_dissociation_enthalpy_kj_per_mol": 378}
{"bond": "C-H", "radicals_formed": "[CH2]C(c1cccc(C)c1S(N)(=O)=O)C1CCCOCC1 + hydrogen atom ([H])", "bond_dissociation_enthalpy_kj_per_mol": 423}
{"bond": "C-H", "radicals_formed": "Cc1cccc(C(C)[C]2CCCOCC2)c1S(N)(=O)=O + hydrogen atom ([H])", "bond_dissociation_enthalpy_kj_per_mol": 378}
{"bond": "C-H", "radicals_formed": "Cc1cccc(C(C)C2[CH]CCOCC2)c1S(N)(=O)=O + hydrogen atom ([H])", "bond_dissociation_enthalpy_kj_per_mol": 409}
{"bond": "C-H", "radicals_formed": "Cc1cccc(C(C)C2C[CH]COCC2)c1S(N)(=O)=O + hydrogen atom ([H])", "bond_dissociation_enthalpy_kj_per_mol": 406}
{"bond": "C-H", "radicals_formed": "Cc1cccc(C(C)C2CC[CH]OCC2)c1S(N)(=O)=O + hydrogen atom ([H])", "bond_dissociation_enthalpy_kj_per_mol": 402}
{"bond": "C-H", "radicals_formed": "Cc1cccc(C(C)C2C[CH]OCCC2)c1S(N)(=O)=O + hydrogen atom ([H])", "bond_dissociation_enthalpy_kj_per_mol": 392}
{"bond": "C-H", "radicals_formed": "Cc1cccc(C(C)C2[CH]COCCC2)c1S(N)(=O)=O + hydrogen atom ([H])", "bond_dissociation_enthalpy_kj_per_mol": 405}
{"bond": "N-H", "radicals_formed": "Cc1cccc(C(C)C2CCCOCC2)c1S([NH])(=O)=O + hydrogen atom ([H])", "bond_dissociation_enthalpy_kj_per_mol": 440}

SC1CCOCC1

{"bond": "C-S", "radicals_formed": "sulfanyl radical ([SH]) + [CH]1CCOCC1", "bond_dissociation_enthalpy_kj_per_mol": 313}
{"bond": "S-H", "radicals_formed": "[S]C1CCOCC1 + hydrogen atom ([H])", "bond_dissociation_enthalpy_kj_per_mol": 367}
{"bond": "C-H", "radicals_formed": "S[C]1CCOCC1 + hydrogen atom ([H])", "bond_dissociation_enthalpy_kj_per_mol": 391}
{"bond": "C-H", "radicals_formed": "SC1[CH]COCC1 + hydrogen atom ([H])", "bond_dissociation_enthalpy_kj_per_mol": 419}
{"bond": "C-H", "radicals_formed": "SC1C[CH]OCC1 + hydrogen atom ([H])", "bond_dissociation_enthalpy_kj_per_mol": 402}